**Bonds broken and formed (calculated, isolated molecules, 298.15 K, bond dissociation enthalpies in kJ/mol, machine-learned potential, ±2 kJ/mol)**

C#CC(C)CC(=O)OC + Cl -> C#CC(C)CC(=O)OCCl + [H][H]
Broken: C-H in C#CC(C)CC(=O)OC 416.3, Cl-H in Cl 431.1
Formed: C-Cl in C#CC(C)CC(=O)OCCl 337.6, H-H in [H][H] 435.4
ΔH = 847.4 - 773.0 = 74.4 kJ/mol

C#CC(C)CC(N)=O + [H][H] -> C#CCCC(N)=O + C
Broken: C-C in C#CC(C)CC(N)=O 328.1, H-H in [H][H] 435.4
Formed: C-H in C#CCCC(N)=O 372.6, C-H in C 438.0
ΔH = 763.5 - 810.6 = -47.1 kJ/mol